Isomers, computed (isolated molecules, 298.15 K):

**C12H25NSSi (±0.2 kcal/mol)**

| isomer | enthalpy above the lowest of these (kcal/mol) |
| --- | --- |
| CC[Si](C)(C)S[C@@H]1CCCCC[C@H]2N[C@@H]21 | 4.2 |
| CC[Si](C)(C)S[C@@H]1CCCCC[C@@H]2N[C@@H]21 | 4.9 |
| CC[Si](C)(C)S[C@@H]1CCCCC[C@H]2N[C@H]21 | 0.0 |
| CC[Si](C)(C)S[C@@H]1CCCCC[C@@H]2N[C@H]21 | 3.5 |

**C8H16Cl2N2 (±0.2 kcal/mol)**

| isomer | enthalpy above the lowest of these (kcal/mol) |
| --- | --- |
| CN(C)[C@@H]1[C@@H](Cl)CCC[C@]1(N)Cl | 0.0 |
| CN(C)[C@@H]1[C@@H](Cl)CCC[C@@]1(N)Cl | 1.6 |
| CN(C)[C@@H]1[C@H](Cl)CCC[C@]1(N)Cl | 6.3 |
| CN(C)[C@@H]1[C@H](Cl)CCC[C@@]1(N)Cl | 6.9 |

**C16H25N3O3S (±0.3 kcal/mol)**

| isomer | enthalpy above the lowest of these (kcal/mol) |
| --- | --- |
| C=C(SC)c1cc([C@@H](O)CC[C@@H]2CCN[C@H](/C=N\O)[C@@H]2C)no1 | 3.3 |
| C=C(SC)c1cc([C@@H](O)CC[C@@H]2CCN[C@@H](/C=N\O)[C@@H]2C)no1 | 3.7 |
| C=C(SC)c1cc([C@@H](O)CC[C@@H]2CCN[C@@H](/C=N\O)[C@H]2C)no1 | 3.3 |
| C=C(SC)c1cc([C@@H](O)CC[C@@H]2CCN[C@H](/C=N/O)[C@@H]2C)no1 | 0.0 |

**C16H17N3O3 (±0.9 kcal/mol)**

| isomer | enthalpy above the lowest of these (kcal/mol) |
| --- | --- |
| O=C(O)c1cc2c(c(NC(=O)c3cn[nH]c3)c1)CCCCC2 | 8.4 |
| CCc1cc2onc(CO)c2cc1C[C@@]12C[C@@H]1N(C#N)CO2 | 104.9 |
| Cc1ccc(C(N)=O)cc1C(=O)Nc1cccnc1CCO | 0.0 |
| C[C@@H](c1cccc2c1CCCC2)n1nc(C=O)c(C(=O)O)n1 | 32.9 |
| CCOc1cc(O[C@@H](CO)c2nnc[nH]2)c2ccccc2c1 | 48.3 |
| O=C(Oc1ccc2nncnc2c1)[C@@H]1CCC[C@@H]2CCO[C@@H]21 | 50.9 |
| CC(=O)N/C=C\c1cc(NO)nc2c3c(c(C)cc12)CCO3 | 55.9 |
| CC(=O)[C@@]1(NC(=O)c2ccc3cnccc3c2)NCCCO1 | 26.2 |